Reaction energies (computed, isolated molecules, 298.15 K, ±0.03 eV)

{"reaction": "CCc1nccc(S)n1 + ClCl (chlorine) -> CC(Cl)c1nccc(S)n1 + Cl (hydrogen chloride)", "type": "chlorination of a saturated carbon", "delta_h_ev": -1.239, "gibbs_energy_of_reaction_ev": -1.202}